Reaction enthalpies from bond strengths (computed, gas phase, 298.15 K, bond dissociation enthalpies in kcal/mol, ±0.5 kcal/mol)

OC=Cc1ccccc1 + CCl -> Cc1ccccc1 + OC=CCl
Broken: C-C in OC=Cc1ccccc1 117.6, C-Cl in CCl 83.6
Formed: C-C in Cc1ccccc1 103.0, C-Cl in OC=CCl 97.8
ΔH = 201.2 - 200.8 = 0.4 kcal/mol